Conformers, calculated (gas phase, atoms numbered as in the SMILES, hydrogens last, from a machine-learned potential, ±0.4 kJ/mol):

CC(C)[C@H]1C[C@H]2CCC[C@H](F)[C@]21C:

conformer: shape, ΔE (kJ/mol)
1: C1-C2-C4-C5 62°; C5 on C6 axial; F11 on C10 equatorial; C13 on C12 axial; C4 on C12 axial, 0.0
2: C1-C2-C4-C5 58°, 10.3
3: C1-C2-C4-C5 -177°; C5 on C6 axial; F11 on C10 equatorial; C13 on C12 axial; C4 on C12 axial, 13.0
4: C1-C2-C4-C5 -179°, 15.3
5: C1-C2-C4-C5 -178°, 21.8

CC(C)[C@H]1C[C@H]2CCCC[C@@H]2N[C@H]1C:

1: C1-C2-C4-C5 57°; C2 on C4 equatorial; C7 on C6 equatorial; C10 on C11 equatorial; C14 on C13 axial; C5 on C6 equatorial; N12 on C11 equatorial, 0.0
2: C1-C2-C4-C5 -38°; C2 on C4 equatorial; C7 on C6 equatorial; C10 on C11 equatorial; C14 on C13 axial; C5 on C6 equatorial; N12 on C11 equatorial, 6.8
3: C1-C2-C4-C5 87°; C2 on C4 equatorial; C7 on C6 equatorial; C10 on C11 equatorial; C14 on C13 axial; C5 on C6 equatorial; N12 on C11 equatorial, 8.1
4: C1-C2-C4-C5 -177°; C2 on C4 equatorial; C7 on C6 equatorial; C10 on C11 equatorial; C14 on C13 axial; C5 on C6 equatorial; N12 on C11 equatorial, 9.6
5: C1-C2-C4-C5 -64°, 27.1

CC(C)[C@H]1C[C@H]2CCCC[C@@H]2N[C@@H]1C:

1: C1-C2-C4-C5 -66°; C2 on C4 equatorial; C7 on C6 equatorial; C10 on C11 equatorial; C14 on C13 equatorial; C5 on C6 equatorial; N12 on C11 equatorial, 0.0
2: C1-C2-C4-C5 -82°; C2 on C4 equatorial; C7 on C6 equatorial; C10 on C11 equatorial; C14 on C13 equatorial; C5 on C6 equatorial; N12 on C11 equatorial, 7.4
3: C1-C2-C4-C5 143°; C2 on C4 equatorial; C7 on C6 equatorial; C10 on C11 equatorial; C14 on C13 equatorial; C5 on C6 equatorial; N12 on C11 equatorial, 10.5

CC(C)[C@H]1C[C@H]2CCCN[C@@H]2C[C@H]1[N+](=O)[O-]:

1: C1-C2-C4-C5 54°; C12-C13-N14-O15 -106°; C2 on C4 equatorial; C7 on C6 equatorial; N10 on C11 equatorial; N14 on C13 axial; C5 on C6 equatorial; C12 on C11 equatorial, 0.0
2: C1-C2-C4-C5 -43°; C12-C13-N14-O15 49°; C2 on C4 equatorial; C7 on C6 equatorial; N10 on C11 equatorial; N14 on C13 axial; C5 on C6 equatorial; C12 on C11 equatorial, 4.9
3: C1-C2-C4-C5 176°; C12-C13-N14-O15 -119°; C2 on C4 equatorial; C7 on C6 equatorial; N10 on C11 equatorial; N14 on C13 axial; C5 on C6 equatorial; C12 on C11 equatorial, 5.2
4: C1-C2-C4-C5 118°; C12-C13-N14-O15 108°; C2 on C4 equatorial; C7 on C6 equatorial; N10 on C11 equatorial; N14 on C13 axial; C5 on C6 equatorial; C12 on C11 equatorial, 13.6
5: C1-C2-C4-C5 55°; C12-C13-N14-O15 -115°, 28.8